## Proton affinities, calculated (gas phase, 298.15 K, ±1.8 kJ/mol)

### CC(=O)CC(=S)CO

ion formed,atom,proton affinity (kJ/mol)
CC(=[OH+])CC(=S)CO,O,855.3
CC(=O)CC(=[SH+])CO,S,851.4

### CC(=O)NCC=S

ion formed,atom,proton affinity (kJ/mol)
CC(=[OH+])NCC=S,O,891.4
CC(=O)NCC=[SH+],S,812.5

### CC(=O)OC(=S)CS

ion formed,atom,proton affinity (kJ/mol)
CC(=O)OC(=[SH+])CS,S,842.3
CC(=[OH+])OC(=S)CS,O,825.5
CC(=O)OC(=S)C[SH2+],S,796.7

### CC(=O)OC(C)=S

ion formed,atom,proton affinity (kJ/mol)
CC(=O)OC(C)=[SH+],S,851.5
CC(=[OH+])OC(C)=S,O,831.9

### CC(=O)OCC=S

ion formed,atom,proton affinity (kJ/mol)
CC(=[OH+])OCC=S,O,820.9
CC(=O)OCC=[SH+],S,810.3
CC(=O)[OH+]CC=S,O,775.0

### CC(=S)B(O)O

ion formed,atom,proton affinity (kJ/mol)
CC(=[SH+])B(O)O,S,839.6